Conformers (computed, isolated molecules, atoms numbered as in the SMILES, hydrogens last, ±0.1 kcal/mol):

**C(=C/[C@@H]1C[C@@H]2CCNCC[C@@H]2CCS1)/Oc1cccnc1**

conformer	shape	ΔE (kcal/mol)
1	C1-C2-C3-C4 -127°; C2-C1-O15-C16 -142°; C1-O15-C16-C17 26°	0.00
2	C1-C2-C3-C4 -118°; C2-C1-O15-C16 -145°; C1-O15-C16-C17 28°	0.01
3	C1-C2-C3-C4 -123°; C2-C1-O15-C16 -145°; C1-O15-C16-C17 -155°	0.22
4	C1-C2-C3-C4 -120°; C2-C1-O15-C16 -146°; C1-O15-C16-C17 -154°	0.24
5	C1-C2-C3-C4 -113°; C2-C1-O15-C16 58°; C1-O15-C16-C17 -150°	0.89

**C(=C/[C@@H]1C[C@H]2CCNCC[C@@H]2CCS1)/Oc1cccnc1**

conformer	shape	ΔE (kcal/mol)
1	C1-C2-C3-C4 -114°; C2-C1-O15-C16 -144°; C1-O15-C16-C17 -155°	0.00
2	C1-C2-C3-C4 -120°; C2-C1-O15-C16 145°; C1-O15-C16-C17 -25°	0.01
3	C1-C2-C3-C4 -116°; C2-C1-O15-C16 145°; C1-O15-C16-C17 156°	0.05
4	C1-C2-C3-C4 -108°; C2-C1-O15-C16 -150°; C1-O15-C16-C17 31°	0.74
5	C1-C2-C3-C4 -118°; C2-C1-O15-C16 144°; C1-O15-C16-C17 -25°	0.84

**C(=C/[C@@H]1C[C@H]2CCNCC[C@H]2CCS1)/Oc1cccnc1**

conformer	shape	ΔE (kcal/mol)
1	C1-C2-C3-C4 -115°; C2-C1-O15-C16 -50°; C1-O15-C16-C17 155°	0.00
2	C1-C2-C3-C4 -115°; C2-C1-O15-C16 -144°; C1-O15-C16-C17 24°	0.00
3	C1-C2-C3-C4 -117°; C2-C1-O15-C16 73°; C1-O15-C16-C17 -162°	0.20
4	C1-C2-C3-C4 -100°; C2-C1-O15-C16 -148°; C1-O15-C16-C17 25°	0.34
5	C1-C2-C3-C4 -110°; C2-C1-O15-C16 -100°; C1-O15-C16-C17 -179°	1.07

**C(=C/[C@@H]1C[C@@H]2SCNC[C@@H]2S1)/c1cc2ccccc2nn1**

conformer	shape	ΔE (kcal/mol)
1	C1-C2-C3-C4 -87°; C2-C1-C12-C13 -168°; C4 on C5 equatorial; S11 on C10 axial	0.00
2	C1-C2-C3-C4 -104°; C2-C1-C12-C13 36°; C4 on C5 equatorial; S11 on C10 axial	1.94
3	C1-C2-C3-C4 -110°; C2-C1-C12-C13 -154°	3.21
4	C1-C2-C3-C4 -106°; C2-C1-C12-C13 -160°	3.68

**C(=C\[C@@H]1C[C@@H]2SCNC[C@@H]2S1)/c1cc2ccccc2nn1**

conformer	shape	ΔE (kcal/mol)
1	C1-C2-C3-C4 -130°; C2-C1-C12-C13 175°; C4 on C5 axial; S11 on C10 equatorial	0.00
2	C1-C2-C3-C4 -125°; C2-C1-C12-C13 14°; C4 on C5 axial; S11 on C10 equatorial	0.67
3	C1-C2-C3-C4 110°; C2-C1-C12-C13 178°; C4 on C5 axial; S11 on C10 equatorial	0.89
4	C1-C2-C3-C4 -10°; C2-C1-C12-C13 -18°; C4 on C5 axial; S11 on C10 equatorial	2.38
5	C1-C2-C3-C4 113°; C2-C1-C12-C13 10°; C4 on C5 axial; S11 on C10 equatorial	2.63

**C(=C/[C@@H]1CC[C@H]2[C@H]3SCCC[C@@]132)/[C@@H]1S[C@H]2CC[C@@H]12**

conformer	shape	ΔE (kcal/mol)
1	C1-C2-C3-C4 -136°; C2-C1-C13-S14 -111°	0.00
2	C1-C2-C3-C4 -131°; C2-C1-C13-S14 176°	1.81
3	C1-C2-C3-C4 -128°; C2-C1-C13-S14 176°	1.82
4	C1-C2-C3-C4 95°; C2-C1-C13-S14 -132°	2.37
5	C1-C2-C3-C4 -110°; C2-C1-C13-S14 63°	2.50